# Conformers (computed, isolated molecules, atoms numbered as in the SMILES, hydrogens last, from a machine-learned potential, ±0.4 kJ/mol)

## [SiH3][C@@H](Br)Cc1ccncc1

conformer: shape | ΔE (kJ/mol)
1: Si1-C2-C4-C5 64°; C2-C4-C5-C6 75° | 0.0
2: Si1-C2-C4-C5 175°; C2-C4-C5-C6 99° | 0.0
3: Si1-C2-C4-C5 -51°; C2-C4-C5-C6 -89° | 1.4

## c1n[nH]nc1CCC[C@@H]1CCN[C@H]2CC[C@@H]2C1

1: N4-C5-C6-C7 -91°; C5-C6-C7-C8 -178°; C6-C7-C8-C9 173°; C7-C8-C9-C10 -173° | 0.0
2: N4-C5-C6-C7 -110°; C5-C6-C7-C8 57°; C6-C7-C8-C9 56°; C7-C8-C9-C10 -178° | 0.3
3: N4-C5-C6-C7 75°; C5-C6-C7-C8 59°; C6-C7-C8-C9 57°; C7-C8-C9-C10 -178° | 1.4
4: N4-C5-C6-C7 -72°; C5-C6-C7-C8 -65°; C6-C7-C8-C9 174°; C7-C8-C9-C10 -175° | 2.2
5: N4-C5-C6-C7 87°; C5-C6-C7-C8 176°; C6-C7-C8-C9 58°; C7-C8-C9-C10 -179° | 2.8

## c1n[nH]nc1CCC[C@@H]1CCN[C@H]2CC[C@H]2C1

1: N4-C5-C6-C7 -114°; C5-C6-C7-C8 67°; C6-C7-C8-C9 -173°; C7-C8-C9-C10 -161° | 0.0
2: N4-C5-C6-C7 -117°; C5-C6-C7-C8 63°; C6-C7-C8-C9 -180°; C7-C8-C9-C10 -162° | 0.0
3: N4-C5-C6-C7 79°; C5-C6-C7-C8 -179°; C6-C7-C8-C9 -173°; C7-C8-C9-C10 -56° | 0.5
4: N4-C5-C6-C7 -60°; C5-C6-C7-C8 -64°; C6-C7-C8-C9 178°; C7-C8-C9-C10 -163° | 0.5
5: N4-C5-C6-C7 121°; C5-C6-C7-C8 -62°; C6-C7-C8-C9 -180°; C7-C8-C9-C10 -162° | 0.6